## Computed conformers (gas phase, atoms numbered as in the SMILES, hydrogens last, ±0.004 eV)

### CCCC(=O)OC(=O)CCF

conformer	shape	ΔE (eV)
1	C1-C2-C3-C4 -69°; C2-C3-C4-O5 -13°; C3-C4-O6-C7 -79°; C4-O6-C7-O8 -1°; O6-C7-C9-C10 -147°	0.000
2	C1-C2-C3-C4 179°; C2-C3-C4-O5 -4°; C3-C4-O6-C7 170°; C4-O6-C7-O8 141°; O6-C7-C9-C10 -145°	0.014
3	C1-C2-C3-C4 69°; C2-C3-C4-O5 23°; C3-C4-O6-C7 -40°; C4-O6-C7-O8 -16°; O6-C7-C9-C10 -50°	0.015
4	C1-C2-C3-C4 -70°; C2-C3-C4-O5 -15°; C3-C4-O6-C7 -81°; C4-O6-C7-O8 0°; O6-C7-C9-C10 180°	0.019
5	C1-C2-C3-C4 70°; C2-C3-C4-O5 15°; C3-C4-O6-C7 -171°; C4-O6-C7-O8 -126°; O6-C7-C9-C10 -132°	0.033

### CC(C)/C=C/N1CCc2cc(CCO)ccc2C1

conformer	shape	ΔE (eV)
1	C1-C2-C4-C5 -117°; C4-C5-N6-C7 142°; C10-C11-C12-C13 -94°; C11-C12-C13-O14 62°; C12-C13-O14-H37 -57°	0.000
2	C1-C2-C4-C5 -120°; C4-C5-N6-C7 -142°; C10-C11-C12-C13 -82°; C11-C12-C13-O14 -62°; C12-C13-O14-H37 57°	0.004
3	C1-C2-C4-C5 -119°; C4-C5-N6-C7 144°; C10-C11-C12-C13 -93°; C11-C12-C13-O14 62°; C12-C13-O14-H37 -58°	0.023
4	C1-C2-C4-C5 -115°; C4-C5-N6-C7 144°; C10-C11-C12-C13 -92°; C11-C12-C13-O14 -179°; C12-C13-O14-H37 -180°	0.056
5	C1-C2-C4-C5 -128°; C4-C5-N6-C7 -146°; C10-C11-C12-C13 -92°; C11-C12-C13-O14 -179°; C12-C13-O14-H37 180°	0.078

### CC(C)/C=C\N1CCc2cc(CCO)ccc2C1

conformer	shape	ΔE (eV)
1	C1-C2-C4-C5 -115°; C4-C5-N6-C7 -161°; C10-C11-C12-C13 -96°; C11-C12-C13-O14 62°; C12-C13-O14-H37 -57°	0.000
2	C1-C2-C4-C5 -143°; C4-C5-N6-C7 148°; C10-C11-C12-C13 -94°; C11-C12-C13-O14 62°; C12-C13-O14-H37 -57°	0.023
3	C1-C2-C4-C5 -108°; C4-C5-N6-C7 61°; C10-C11-C12-C13 -83°; C11-C12-C13-O14 -62°; C12-C13-O14-H37 57°	0.026
4	C1-C2-C4-C5 -123°; C4-C5-N6-C7 -69°; C10-C11-C12-C13 36°; C11-C12-C13-O14 -74°; C12-C13-O14-H37 -64°	0.114
5	C1-C2-C4-C5 -114°; C4-C5-N6-C7 -162°; C10-C11-C12-C13 40°; C11-C12-C13-O14 -75°; C12-C13-O14-H37 -64°	0.121

### C=C(O)CC(F)(F)F

conformer	shape	ΔE (eV)
1	C1-C2-O3-H11 3°; C1-C2-C4-C5 -103°; C2-C4-C5-F6 60°	0.000
2	C1-C2-O3-H11 161°; C1-C2-C4-C5 -116°; C2-C4-C5-F6 59°	0.024
3	C1-C2-O3-H11 -178°; C1-C2-C4-C5 0°; C2-C4-C5-F6 -180°	0.138

### Cc1ccc(O[C@H](F)[C@@](CCl)(C[N+](=O)[O-])C(C)(C)C)nc1NN

conformer	shape	ΔE (eV)
1	C4-C5-O6-C7 177°; C5-O6-C7-F8 -82°; O6-C7-C9-C10 -56°; C7-C9-C10-Cl11 -53°; C7-C9-C12-N13 -174°	0.000
2	C4-C5-O6-C7 172°; C5-O6-C7-F8 -79°; O6-C7-C9-C10 -58°; C7-C9-C10-Cl11 -60°; C7-C9-C12-N13 -68°	0.056
3	C4-C5-O6-C7 19°; C5-O6-C7-F8 -83°; O6-C7-C9-C10 58°; C7-C9-C10-Cl11 172°; C7-C9-C12-N13 63°	0.069
4	C4-C5-O6-C7 179°; C5-O6-C7-F8 -88°; O6-C7-C9-C10 -79°; C7-C9-C10-Cl11 57°; C7-C9-C12-N13 180°	0.116
5	C4-C5-O6-C7 19°; C5-O6-C7-F8 -79°; O6-C7-C9-C10 172°; C7-C9-C10-Cl11 52°; C7-C9-C12-N13 -176°	0.118

### C[Si](C)(C)CC[C@H](Cl)c1ccco1

conformer	shape	ΔE (eV)
1	C1-Si2-C5-C6 -178°; Si2-C5-C6-C7 -180°; C5-C6-C7-Cl8 -176°; C6-C7-C9-C10 -134°	0.000
2	C1-Si2-C5-C6 59°; Si2-C5-C6-C7 179°; C5-C6-C7-Cl8 -64°; C6-C7-C9-C10 -132°	0.029
3	C1-Si2-C5-C6 61°; Si2-C5-C6-C7 -179°; C5-C6-C7-Cl8 66°; C6-C7-C9-C10 121°	0.035
4	C1-Si2-C5-C6 -81°; Si2-C5-C6-C7 66°; C5-C6-C7-Cl8 -177°; C6-C7-C9-C10 -132°	0.042
5	C1-Si2-C5-C6 57°; Si2-C5-C6-C7 178°; C5-C6-C7-Cl8 -67°; C6-C7-C9-C10 113°	0.047